Computed heats of reaction (gas phase, 298.15 K, machine-learned potential, ±3 kJ/mol)

reaction	type	reaction enthalpy (kJ/mol)
c1cnc2cscc2c1 + ClCl → Clc1scc2cccnc12 + Cl	chlorination of the aromatic ring	-101.5
c1cnc2cscc2c1 + O[N+](=O)[O-] → O=[N+]([O-])c1cnc2cscc2c1 + O	nitration of the aromatic ring with nitric acid	-121.0
O=[N+]([O-])OCCC(F)F + ClCl → O=[N+]([O-])OCC(Cl)C(F)F + Cl	chlorination of a saturated carbon	-103.9
O=[N+]([O-])OCCC(F)F + ClCl → O=[N+]([O-])OC(Cl)CC(F)F + Cl	chlorination of a saturated carbon	-119.0
Cc1csc(C2CC2)n1 + ClCl → Cc1csc(C2(Cl)CC2)n1 + Cl	chlorination of a saturated carbon	-117.1
Cc1csc(C2CC2)n1 + ClCl → Cc1nc(C2CC2)sc1Cl + Cl	chlorination of the aromatic ring	-105.2
ClC1=CCC1 + ClCl → ClC1=CC(Cl)C1 + Cl	chlorination of a saturated carbon	-125.1
ClC1=CCC1 + ClCl → ClC1=CCC1Cl + Cl	chlorination of a saturated carbon	-122.6
COP(C)(=O)OCCl + ClCl → CP(=O)(OCCl)OCCl + Cl	chlorination of a saturated carbon	-116.2
COP(C)(=O)OCCl + O → CO + CP(=O)(O)OCCl	hydrolysis of the phosphate	13.3
CN=C(CP(C)C)OC + C → CCP(C)C + CN=COC	exchange of groups with methane	32.3
CN=C(CP(C)C)OC + ClCl → CN=C(CP(C)CCl)OC + Cl	chlorination of a saturated carbon	-112.9
C=CCC(=C=O)CC#N + O → CC(O)CC(=C=O)CC#N	addition of water to the C=C bond	-54.6
C=CCC(=C=O)CC#N + O → N#CCC(=C=O)CCCO	addition of water to the C=C bond	-37.6
OCC(S)CO + ClCl → OCC(S)C(O)Cl + Cl	chlorination of a saturated carbon	-141.6
OCC(S)CO + C → CCO + OCCS	exchange of groups with methane	25.0